**Bond dissociation enthalpies of CC(C)(C)c1ccc(-c2ccc(Cl)cc2)s1, computed (isolated molecules, 298.15 K, ±0.6 kcal/mol)**

bond,radicals formed,bond dissociation enthalpy (kcal/mol)
C-C,CC(C)(C)c1cc[c]s1 + Clc1cc[c]cc1,124.0
C-H,CC(C)(C)c1c[c]c(-c2ccc(Cl)cc2)s1 + [H],114.8
C-H,CC(C)(C)c1[c]cc(-c2ccc(Cl)cc2)s1 + [H],114.7
C-H,CC(C)(C)c1ccc(-c2c[c]c(Cl)cc2)s1 + [H],114.3
C-H,CC(C)(C)c1ccc(-c2[c]cc(Cl)cc2)s1 + [H],112.8
C-C,C[C](C)C + Clc1ccc(-c2cc[c]s2)cc1,105.3
C-H,[CH2]C(C)(C)c1ccc(-c2ccc(Cl)cc2)s1 + [H],102.6
C-Cl,CC(C)(C)c1ccc(-c2cc[c]cc2)s1 + [Cl],97.3
C-C,[CH3] + C[C](C)c1ccc(-c2ccc(Cl)cc2)s1,71.3